One bond to hydrogen stretched or pressed: calculated positions (Å) and forces (kcal/mol/Å, ±0.2); atoms in the order of the SMILES, hydrogens last

molecule	bond	relaxed length (Å)	length (Å)	force on H, away from its neighbour (kcal/mol/Å)	energy above the relaxed shape (kcal/mol)
CC(=O)N[C@@H]1O[C@@H]1c1ccc(C(F)(F)F)cc1	C10–H25	1.081	0.994	90.3	3.6
C=CCCc1cccc(N(C)C)c1	C2–H16	1.084	1.193	-63.0	3.8
CC(=O)C/C(C)=C/C1CCC1	C6–H17	1.085	1.410	-106.4	23.3
O=C(CCCO)OC(=O)COC(F)(F)F	C5–H21	1.093	1.006	82.9	3.3
COC(=O)CC(=O)/C=C(\O)CC(C)=O	C5–H19	1.087	1.304	-93.4	12.4
COc1ccc(CC(=O)NCC=O)cc1	C11–H24	1.095	1.423	-99.2	22.3

CC(=O)N[C@@H]1O[C@@H]1c1ccc(C(F)(F)F)cc1:

atom	x (Å)	y (Å)	z (Å)	Fx (kcal/mol/Å)	Fy (kcal/mol/Å)	Fz (kcal/mol/Å)
C1	3.169	0.190	2.402	0.7	-0.6	-0.5
C2	2.190	-0.945	2.559	-0.1	-0.1	-0.1
O3	2.280	-1.776	3.439	-0.2	0.3	-0.4
N4	1.158	-0.944	1.653	0.4	-0.9	1.5
C5	0.155	-1.929	1.680	0.2	0.5	-0.2
O6	0.066	-2.823	0.568	0.0	-0.2	-0.2
C7	-0.980	-1.864	0.755	-0.2	0.1	-0.4
C8	-1.088	-0.777	-0.253	0.0	-0.5	0.3
C9	-0.179	-0.675	-1.303	-1.2	-0.1	1.5
C10	-0.281	0.365	-2.219	-57.0	-4.9	65.6
C11	-1.296	1.305	-2.086	-0.1	-0.8	1.4
C12	-1.375	2.460	-3.039	-0.7	0.0	0.4
F13	-2.634	2.870	-3.223	0.2	0.0	0.1
F14	-0.685	3.518	-2.585	0.0	0.0	0.0
F15	-0.873	2.156	-4.238	0.5	-0.4	-0.3
C16	-2.214	1.207	-1.045	-1.0	0.9	-0.1
C17	-2.110	0.166	-0.134	0.2	-0.4	0.0
H18	2.880	0.995	3.075	-0.1	0.4	0.4
H19	3.200	0.580	1.387	-0.1	-0.1	0.2
H20	4.155	-0.160	2.693	-0.5	0.2	-0.1
H21	1.151	-0.266	0.912	0.1	0.7	-0.8
H22	0.063	-2.398	2.647	0.0	-0.1	0.3
H23	-1.925	-2.286	1.083	-0.1	0.1	0.1
H24	0.593	-1.426	-1.403	0.0	0.3	-0.1
H25	0.362	0.433	-2.974	58.5	5.9	-68.6
H26	-3.008	1.933	-0.955	0.3	-0.2	0.2
H27	-2.828	0.083	0.671	0.2	0.0	-0.1

C=CCCc1cccc(N(C)C)c1:

atom	x (Å)	y (Å)	z (Å)	Fx (kcal/mol/Å)	Fy (kcal/mol/Å)	Fz (kcal/mol/Å)
C1	3.435	-1.267	1.984	-2.2	-2.0	-2.0
C2	2.162	-0.873	1.970	-37.7	-29.9	-30.4
C3	1.648	0.327	2.700	-2.9	-1.4	-1.5
C4	1.045	1.385	1.760	0.5	0.1	-0.2
C5	-0.157	0.877	1.011	-0.1	0.2	0.5
C6	-1.396	0.801	1.645	0.5	0.1	0.1
C7	-2.487	0.302	0.948	-0.6	-0.2	-0.7
C8	-2.366	-0.129	-0.367	0.4	0.2	0.5
C9	-1.123	-0.079	-1.018	-0.2	0.1	-0.1
N10	-0.973	-0.550	-2.319	1.0	0.3	-0.3
C11	-2.169	-0.664	-3.128	-0.2	0.3	0.7
C12	0.220	-0.150	-3.038	-0.6	0.4	0.0
C13	-0.032	0.445	-0.306	-0.1	0.2	0.0
H14	3.762	-2.140	1.437	0.2	0.1	0.1
H15	4.183	-0.727	2.551	-0.3	0.5	0.2
H16	1.365	-1.491	1.333	42.1	32.6	33.7
H17	2.458	0.775	3.279	0.4	-0.2	-0.2
H18	0.873	0.017	3.407	0.2	0.2	0.1
H19	0.761	2.256	2.354	-0.1	-0.1	0.0
H20	1.811	1.709	1.054	-0.1	-0.1	0.1
H21	-1.506	1.144	2.665	0.1	-0.1	-0.1
H22	-3.456	0.254	1.426	0.0	0.0	0.1
H23	-3.240	-0.502	-0.876	-0.2	-0.1	-0.1
H24	-2.855	-1.391	-2.700	-0.2	-0.1	0.0
H25	-2.699	0.291	-3.234	0.0	-0.3	-0.1
H26	-1.889	-1.019	-4.114	0.1	-0.2	-0.6
H27	0.184	-0.580	-4.035	0.1	-0.1	0.0
H28	1.112	-0.534	-2.546	0.0	0.0	0.1
H29	0.317	0.939	-3.129	-0.1	-0.6	0.1
H30	0.939	0.521	-0.773	0.0	0.0	0.0

CC(=O)C/C(C)=C/C1CCC1:

atom	x (Å)	y (Å)	z (Å)	Fx (kcal/mol/Å)	Fy (kcal/mol/Å)	Fz (kcal/mol/Å)
C1	2.857	0.540	1.785	-1.0	0.1	0.1
C2	2.956	0.955	0.342	0.2	-0.1	0.4
O3	3.480	1.994	0.003	0.0	0.4	-0.3
C4	2.322	0.021	-0.675	0.5	1.6	-0.1
C5	0.851	0.343	-0.806	-8.9	1.1	0.8
C6	0.550	1.617	-1.537	-80.9	21.3	5.2
C7	-0.065	-0.479	-0.273	-0.6	0.2	-0.5
C8	-1.542	-0.330	-0.275	-1.3	-1.3	0.9
C9	-2.404	-1.542	-0.716	0.1	-0.2	0.3
C10	-3.419	-1.171	0.385	0.9	-0.1	-0.4
C11	-2.286	-0.392	1.086	-0.2	-0.3	0.2
H12	3.201	1.342	2.430	0.1	0.0	0.0
H13	1.828	0.273	2.026	0.4	0.1	-0.1
H14	3.468	-0.349	1.946	0.4	-0.4	0.0
H15	2.448	-1.014	-0.356	-0.7	0.2	-0.3
H16	2.829	0.174	-1.627	0.6	-0.1	-0.6
H17	-0.808	1.988	-1.452	103.1	-25.5	-7.6
H18	1.159	2.433	-1.146	-6.2	2.5	1.3
H19	0.812	1.512	-2.593	-6.8	1.4	0.2
H20	0.297	-1.377	0.225	0.1	0.1	0.0
H21	-1.862	0.556	-0.820	0.2	-1.3	0.5
H22	-2.740	-1.576	-1.750	0.0	0.2	-0.1
H23	-1.892	-2.475	-0.477	0.0	-0.2	0.0
H24	-4.185	-0.497	0.004	-0.1	0.2	0.0
H25	-3.897	-1.979	0.933	-0.1	0.0	0.0
H26	-1.745	-1.033	1.783	0.1	-0.1	0.2
H27	-2.523	0.549	1.578	0.1	0.1	-0.1

O=C(CCCO)OC(=O)COC(F)(F)F:

atom	x (Å)	y (Å)	z (Å)	Fx (kcal/mol/Å)	Fy (kcal/mol/Å)	Fz (kcal/mol/Å)
O1	-0.173	1.063	0.932	0.1	-0.2	-0.2
C2	0.159	0.019	0.445	0.0	0.2	0.2
C3	1.285	-0.223	-0.509	0.1	1.0	-0.5
C4	2.212	0.976	-0.642	-1.1	-1.7	0.7
C5	3.044	1.207	0.601	-47.7	-60.8	10.6
O6	3.830	0.038	0.809	1.7	-2.2	1.8
O7	-0.490	-1.158	0.742	-0.1	-0.3	0.2
C8	-1.737	-1.069	1.323	0.3	0.2	-0.3
O9	-2.018	-1.729	2.271	-0.1	-0.1	0.1
C10	-2.734	-0.149	0.642	0.0	0.3	-0.3
O11	-2.410	0.122	-0.720	0.0	0.4	0.8
C12	-2.897	-0.770	-1.600	0.0	-0.3	-0.2
F13	-2.565	-2.026	-1.284	-0.2	0.1	-0.2
F14	-4.228	-0.732	-1.674	0.2	0.0	0.0
F15	-2.400	-0.486	-2.787	-0.1	-0.1	-0.2
H16	0.824	-0.473	-1.467	-0.3	-0.2	-0.1
H17	1.828	-1.108	-0.183	0.1	-0.1	0.1
H18	2.885	0.806	-1.482	0.1	-0.2	-0.1
H19	1.633	1.874	-0.853	-0.3	0.2	0.0
H20	2.397	1.397	1.461	-1.4	-1.5	0.0
H21	3.633	2.011	0.466	49.3	65.7	-11.3
H22	4.311	0.134	1.633	-0.7	-0.1	-1.3
H23	-2.721	0.809	1.152	0.1	-0.1	0.0
H24	-3.719	-0.599	0.735	-0.3	-0.3	0.0

COC(=O)CC(=O)/C=C(\O)CC(C)=O:

atom	x (Å)	y (Å)	z (Å)	Fx (kcal/mol/Å)	Fy (kcal/mol/Å)	Fz (kcal/mol/Å)
C1	2.429	-3.357	-3.153	0.4	-0.6	0.4
O2	1.105	-2.871	-2.898	0.4	-0.1	0.3
C3	1.052	-1.820	-2.070	-2.8	-1.1	-5.3
O4	2.018	-1.308	-1.568	-0.4	0.7	0.8
C5	-0.382	-1.393	-1.856	-36.6	4.0	-71.3
C6	-0.475	-0.049	-1.175	-3.0	2.1	-6.1
O7	-0.815	0.937	-1.843	0.7	-0.1	1.9
C8	-0.173	0.037	0.230	0.2	-0.6	-0.1
C9	-0.243	1.233	0.873	-0.6	0.4	-0.8
O10	-0.595	2.357	0.260	0.4	-0.3	1.0
C11	0.041	1.396	2.331	0.9	0.2	0.1
C12	-1.256	1.541	3.127	-0.6	-0.2	0.1
C13	-1.908	2.894	3.129	-0.1	0.2	0.0
O14	-1.714	0.591	3.717	0.1	0.1	0.0
H15	3.037	-2.576	-3.600	0.0	0.1	0.0
H16	2.894	-3.689	-2.229	-0.1	0.2	-0.2
H17	2.305	-4.187	-3.839	0.0	0.1	0.1
H18	-0.867	-2.161	-1.251	-2.3	-0.4	-3.2
H19	-0.989	-1.336	-3.009	43.3	-3.9	82.7
H20	0.132	-0.842	0.773	0.1	-0.2	0.2
H21	-0.763	2.106	-0.687	-0.1	-0.3	-0.7
H22	0.657	2.288	2.460	-0.1	-0.2	0.0
H23	0.564	0.521	2.705	-0.1	0.1	0.0
H24	-2.850	2.850	3.667	0.0	0.0	-0.1
H25	-2.062	3.234	2.106	0.2	-0.1	0.0
H26	-1.241	3.613	3.606	0.0	-0.1	0.1

COc1ccc(CC(=O)NCC=O)cc1:

atom	x (Å)	y (Å)	z (Å)	Fx (kcal/mol/Å)	Fy (kcal/mol/Å)	Fz (kcal/mol/Å)
C1	1.799	2.665	-3.123	0.6	0.2	0.0
O2	2.247	2.382	-1.811	-0.4	0.0	0.0
C3	1.323	1.901	-0.939	-0.1	0.1	-1.0
C4	1.792	1.613	0.344	0.7	-0.2	0.9
C5	0.928	1.112	1.301	0.3	-0.2	0.2
C6	-0.423	0.889	1.013	0.0	0.0	-0.5
C7	-1.338	0.293	2.044	-0.4	0.3	0.0
C8	-1.388	-1.227	2.094	-1.3	0.3	4.2
O9	-1.908	-1.818	3.027	0.4	1.3	-1.0
N10	-0.855	-1.884	1.040	-2.4	-10.6	0.2
C11	-0.928	-3.312	0.961	-72.6	-18.9	12.3
C12	-0.499	-3.788	-0.395	-6.9	-2.9	0.9
O13	-0.131	-3.051	-1.277	0.1	1.3	0.4
C14	-0.874	1.189	-0.266	-0.4	0.0	-0.4
C15	-0.017	1.690	-1.247	-0.3	0.1	0.1
H16	1.409	1.769	-3.608	0.0	0.0	0.0
H17	2.669	3.021	-3.665	-0.3	-0.2	0.2
H18	1.032	3.441	-3.119	-0.1	0.0	0.0
H19	2.835	1.787	0.565	-0.5	-0.1	-0.1
H20	1.304	0.887	2.291	0.0	0.1	-0.2
H21	-1.063	0.616	3.047	0.0	0.0	0.1
H22	-2.366	0.621	1.882	0.3	0.0	0.0
H23	-0.449	-1.387	0.263	-1.7	-0.5	-1.4
H24	-2.250	-3.771	1.217	92.4	30.9	-18.5
H25	-0.297	-3.800	1.711	-9.0	-1.7	2.3
H26	-0.538	-4.880	-0.544	0.9	0.7	0.9
H27	-1.916	1.030	-0.515	0.4	0.0	0.2
H28	-0.407	1.909	-2.229	0.1	-0.1	0.3